Vibrations, calculated (gas phase, harmonic):

COC(=O)[C@H]1C[C@@H]1/C=C\NC(C)=O, C9H13NO3

Frequencies (harmonic, cm-1): 29, 30, 42, 62, 76, 117, 146, 151, 161, 212, 240, 303, 317, 354, 429, 440, 523, 578, 615, 643, 658, 704, 737, 767, 828, 857, 909, 959, 978, 986, 1009, 1022, 1060, 1068, 1086, 1094, 1119, 1152, 1159, 1186, 1205, 1224, 1237, 1255, 1284, 1350, 1398, 1408, 1442, 1478, 1481, 1493, 1496, 1499, 1510, 1531, 1712, 1768, 1797, 3056, 3067, 3136, 3141, 3148, 3152, 3152, 3180, 3188, 3202, 3232, 3252, 3629
Zero-point energy: 134.2 kcal/mol
Entropy at 298.15 K (vibrations below 60 cm^-1 counted as 60): 503.4 J/(mol K)
Rotational constants (GHz): 1.045, 0.543, 0.373

C[Si](C)(C)[C@H]1CC[C@H]2CCO[C@H]21, C10H20OSi

Frequencies (harmonic, cm-1): 43, 58, 97, 136, 145, 158, 169, 176, 185, 195, 205, 224, 266, 318, 373, 378, 558, 576, 612, 630, 678, 699, 700, 715, 763, 772, 781, 811, 854, 863, 865, 891, 914, 925, 946, 956, 970, 1016, 1024, 1062, 1072, 1102, 1131, 1186, 1204, 1215, 1240, 1254, 1275, 1280, 1283, 1290, 1295, 1316, 1328, 1338, 1345, 1355, 1373, 1393, 1457, 1462, 1464, 1468, 1472, 1481, 1489, 1495, 1505, 1523, 2989, 2992, 3022, 3023, 3025, 3028, 3038, 3040, 3052, 3079, 3089, 3099, 3104, 3104, 3106, 3107, 3111, 3117, 3119, 3129
Zero-point energy: 177.5 kcal/mol
Entropy at 298.15 K (vibrations below 60 cm^-1 counted as 60): 492.8 J/(mol K)
Rotational constants (GHz): 1.355, 0.599, 0.512

C[Si](C)(C)[C@H]1CC[C@@H]2CCO[C@H]21, C10H20OSi

Frequencies (harmonic, cm-1): 50, 82, 89, 119, 148, 152, 166, 174, 194, 205, 210, 218, 235, 298, 359, 404, 509, 586, 607, 642, 660, 678, 699, 701, 714, 766, 770, 833, 847, 858, 863, 873, 892, 911, 935, 967, 988, 996, 1033, 1075, 1122, 1132, 1157, 1190, 1196, 1212, 1235, 1262, 1280, 1284, 1288, 1291, 1295, 1301, 1316, 1332, 1367, 1390, 1399, 1422, 1457, 1462, 1464, 1469, 1473, 1481, 1497, 1503, 1513, 1528, 2932, 3023, 3024, 3027, 3029, 3031, 3033, 3043, 3045, 3060, 3092, 3096, 3101, 3104, 3106, 3108, 3109, 3116, 3121, 3126
Zero-point energy: 177.5 kcal/mol
Entropy at 298.15 K (vibrations below 60 cm^-1 counted as 60): 493.7 J/(mol K)
Rotational constants (GHz): 1.262, 0.639, 0.519

C[Si](C)(C)[C@H]1CC[C@@H]2CCO[C@@H]21, C10H20OSi

Frequencies (harmonic, cm-1): 32, 52, 90, 128, 140, 155, 163, 175, 187, 198, 204, 241, 260, 333, 376, 394, 506, 562, 621, 632, 676, 693, 700, 704, 746, 762, 808, 814, 858, 861, 872, 887, 903, 931, 945, 967, 971, 1009, 1035, 1058, 1086, 1112, 1124, 1150, 1193, 1223, 1243, 1254, 1273, 1286, 1288, 1289, 1296, 1314, 1323, 1334, 1349, 1364, 1373, 1395, 1457, 1459, 1460, 1469, 1472, 1476, 1491, 1493, 1504, 1525, 2989, 3001, 3022, 3025, 3026, 3026, 3029, 3051, 3059, 3079, 3092, 3099, 3106, 3108, 3108, 3109, 3110, 3112, 3112, 3122
Zero-point energy: 177.4 kcal/mol
Entropy at 298.15 K (vibrations below 60 cm^-1 counted as 60): 494.7 J/(mol K)
Rotational constants (GHz): 1.390, 0.551, 0.476

C=C[C@H]1CCC[C@H](C(C)C)C1, C11H20

Frequencies (harmonic, cm-1): 51, 82, 124, 146, 199, 227, 242, 250, 280, 310, 328, 390, 407, 447, 466, 512, 539, 580, 723, 779, 810, 857, 878, 897, 916, 928, 933, 956, 973, 985, 1023, 1032, 1039, 1056, 1086, 1097, 1117, 1146, 1158, 1189, 1216, 1226, 1262, 1297, 1303, 1325, 1331, 1342, 1360, 1369, 1375, 1381, 1393, 1403, 1408, 1414, 1424, 1455, 1488, 1489, 1494, 1497, 1504, 1509, 1514, 1518, 1689, 2998, 3004, 3013, 3020, 3023, 3024, 3027, 3032, 3036, 3063, 3067, 3076, 3078, 3102, 3103, 3106, 3115, 3125, 3149, 3234
Zero-point energy: 180.9 kcal/mol
Entropy at 298.15 K (vibrations below 60 cm^-1 counted as 60): 440.7 J/(mol K)
Rotational constants (GHz): 1.525, 0.832, 0.647

C=C[C@H]1CCC[C@@H](C(C)C)C1, C11H20

Frequencies (harmonic, cm-1): 42, 69, 103, 121, 171, 224, 228, 256, 291, 321, 336, 378, 397, 421, 443, 481, 525, 536, 683, 794, 837, 872, 882, 902, 928, 931, 939, 955, 976, 989, 997, 1020, 1065, 1092, 1104, 1113, 1123, 1140, 1183, 1197, 1210, 1243, 1265, 1284, 1305, 1310, 1321, 1333, 1347, 1359, 1374, 1379, 1384, 1392, 1404, 1406, 1422, 1464, 1484, 1488, 1493, 1494, 1505, 1506, 1512, 1526, 1692, 2971, 2993, 2999, 3005, 3007, 3015, 3021, 3027, 3030, 3072, 3075, 3086, 3088, 3096, 3102, 3124, 3126, 3126, 3142, 3232
Zero-point energy: 180.6 kcal/mol
Entropy at 298.15 K (vibrations below 60 cm^-1 counted as 60): 449.2 J/(mol K)
Rotational constants (GHz): 1.743, 0.655, 0.503